## Effects of one substituent (computed, gas phase, 298.15 K, ±0.5 kcal/mol)

### Bond dissociation enthalpy

substituent: molecule; product; bond dissociation enthalpy (kcal/mol)
- acetyl: CC(=O)CCc1cccc(-c2ccccc2)c1; CC(=O)CCc1[c]ccc(-c2ccccc2)c1 + [H]; 112.5
- acetoxy: CC(=O)OCCc1cccc(-c2ccccc2)c1; CC(=O)OCCc1[c]ccc(-c2ccccc2)c1 + [H]; 112.7
- isopropyl: CC(C)CCc1cccc(-c2ccccc2)c1; CC(C)CCc1[c]ccc(-c2ccccc2)c1 + [H]; 112.7
- amino: NCCc1cccc(-c2ccccc2)c1; NCCc1[c]ccc(-c2ccccc2)c1 + [H]; 112.8
- methoxy: COCCc1cccc(-c2ccccc2)c1; COCCc1[c]ccc(-c2ccccc2)c1 + [H]; 113.0

substituent: molecule; product; bond dissociation enthalpy (kcal/mol)
- hydroxy: C=CCc1ccc(O)[nH]1; C=CCC1=CC=C(O)[N]1 + [H]; 78.6
- fluoro: C=CCc1ccc(F)[nH]1; C=CCC1=CC=C(F)[N]1 + [H]; 84.0
- methylthio: C=CCc1ccc(SC)[nH]1; C=CCC1=CC=C(SC)[N]1 + [H]; 85.7
- cyclopropyl: C=CCc1ccc(C2CC2)[nH]1; C=CCC1=CC=C(C2CC2)[N]1 + [H]; 86.4
- H: C=CCc1ccc[nH]1; C=CCC1=CC=C[N]1 + [H]; 92.9

### Hydrogenation of the C=N bond with [H][H]

substituent: molecule; product; reaction enthalpy (kcal/mol)
- methoxymethyl: COCCC(=N)OCC(=O)O; COCCC(N)OCC(=O)O; -14.4
- allyl: C=CCCC(=N)OCC(=O)O; C=CCCC(N)OCC(=O)O; -13.7
- cyclobutyl: N=C(CC1CCC1)OCC(=O)O; NC(CC1CCC1)OCC(=O)O; -13.5
- chloro: N=C(CCl)OCC(=O)O; NC(CCl)OCC(=O)O; -13.5
- H: CC(=N)OCC(=O)O; CC(N)OCC(=O)O; -13.0